Reaction enthalpies from bond strengths (computed, isolated molecules, 298.15 K, bond dissociation enthalpies in kJ/mol, ±2 kJ/mol)

CC(=O)CC(=O)NCCO + S -> OCCS + CC(=O)CC(N)=O: ΔH 3.7 kJ/mol
  broken: C-N in CC(=O)CC(=O)NCCO 421.4, S-H in S 380.5
  formed: C-S in OCCS 320.0, N-H in CC(=O)CC(N)=O 478.2

O=C(OCS)C(O)CO + N -> NC(O)CO + O=COCS: ΔH 35.1 kJ/mol
  broken: C-C in O=C(OCS)C(O)CO 372.3, N-H in N 448.6
  formed: C-N in NC(O)CO 369.1, C-H in O=COCS 416.7

CN(CC=O)C(=O)C[N+](=O)[O-] + Cl -> CCl + O=CCNC(=O)C[N+](=O)[O-]: ΔH -2.6 kJ/mol
  broken: C-N in CN(CC=O)C(=O)C[N+](=O)[O-] 375.7, Cl-H in Cl 431.1
  formed: C-Cl in CCl 349.7, N-H in O=CCNC(=O)C[N+](=O)[O-] 459.7